# Bond dissociation enthalpy by substituent, calculated (gas phase, 298.15 K, machine-learned potential, ±2 kJ/mol)

substituent	molecule	product	bond dissociation enthalpy (kJ/mol)
tert-butyl	CC(C)(C)CSCc1ccccc1	CC(C)(C)C[S] + [CH2]c1ccccc1	257.3
H	CSCc1ccccc1	C[S] + [CH2]c1ccccc1	257.5
methyl	CCSCc1ccccc1	CC[S] + [CH2]c1ccccc1	260.9
ethyl	CCCSCc1ccccc1	CCC[S] + [CH2]c1ccccc1	261.1
dimethylamino	CN(C)CSCc1ccccc1	CN(C)C[S] + [CH2]c1ccccc1	261.2
aminomethyl	NCCSCc1ccccc1	NCC[S] + [CH2]c1ccccc1	261.5
isopropyl	CC(C)CSCc1ccccc1	CC(C)C[S] + [CH2]c1ccccc1	261.6
amino	NCSCc1ccccc1	NC[S] + [CH2]c1ccccc1	262.4
cyclopropyl	c1ccc(CSCC2CC2)cc1	[CH2]c1ccccc1 + [S]CC1CC1	262.5
hydroxymethyl	OCCSCc1ccccc1	OCC[S] + [CH2]c1ccccc1	263.3
fluoro	FCSCc1ccccc1	FC[S] + [CH2]c1ccccc1	264.0
acetoxy	CC(=O)OCSCc1ccccc1	CC(=O)OC[S] + [CH2]c1ccccc1	264.2
methoxy	COCSCc1ccccc1	COC[S] + [CH2]c1ccccc1	265.4
hydroxy	OCSCc1ccccc1	OC[S] + [CH2]c1ccccc1	265.9
benzyl	c1ccc(CCSCc2ccccc2)cc1	[S]CCc1ccccc1 + [CH2]c1ccccc1	266.8
methylthio	CSCSCc1ccccc1	CSC[S] + [CH2]c1ccccc1	267.3
carbamoyl	NC(=O)CSCc1ccccc1	NC(=O)C[S] + [CH2]c1ccccc1	267.7
mercapto	SCSCc1ccccc1	[S]CS + [CH2]c1ccccc1	267.8
oxiranyl	c1ccc(CSCC2CO2)cc1	[CH2]c1ccccc1 + [S]CC1CO1	268.6
vinyl	C=CCSCc1ccccc1	C=CC[S] + [CH2]c1ccccc1	268.6
trifluoromethyl	FC(F)(F)CSCc1ccccc1	FC(F)(F)C[S] + [CH2]c1ccccc1	268.8
formyl	O=CCSCc1ccccc1	O=CC[S] + [CH2]c1ccccc1	270.9
ethynyl	C#CCSCc1ccccc1	C#CC[S] + [CH2]c1ccccc1	271.3
phenyl	c1ccc(CSCc2ccccc2)cc1	[CH2]c1ccccc1 + [S]Cc1ccccc1	271.4
chloro	ClCSCc1ccccc1	[S]CCl + [CH2]c1ccccc1	271.8
acetyl	CC(=O)CSCc1ccccc1	CC(=O)C[S] + [CH2]c1ccccc1	272.3
acetamido	CC(=O)NCSCc1ccccc1	CC(=O)NC[S] + [CH2]c1ccccc1	272.7
methoxycarbonyl	COC(=O)CSCc1ccccc1	COC(=O)C[S] + [CH2]c1ccccc1	272.8
carboxy	O=C(O)CSCc1ccccc1	O=C(O)C[S] + [CH2]c1ccccc1	273.0
bromo	BrCSCc1ccccc1	[S]CBr + [CH2]c1ccccc1	273.7
nitro	O=[N+]([O-])CSCc1ccccc1	O=[N+]([O-])C[S] + [CH2]c1ccccc1	276.1
cyano	N#CCSCc1ccccc1	N#CC[S] + [CH2]c1ccccc1	276.8
methylsulfonyl	CS(=O)(=O)CSCc1ccccc1	CS(=O)(=O)C[S] + [CH2]c1ccccc1	280.1